Proton affinities (calculated, gas phase, 298.15 K, ±2 kJ/mol)

CC(=O)Nc1cc(C)[nH]n1:

ion formed: atom | proton affinity (kJ/mol)
CC(=O)Nc1cc(C)[nH][nH+]1: N | 951
CC(=[OH+])Nc1cc(C)[nH]n1: O | 940

C#Cc1cc(S(C)(=O)=O)nc(C2CC2)n1:

C#Cc1cc(S(C)(=O)=O)[nH+]c(C2CC2)n1: N | 905
C#Cc1cc(S(C)(=O)=O)nc(C2CC2)[nH+]1: N | 901
C#Cc1cc(S(C)(=O)=[OH+])nc(C2CC2)n1: O | 833